## Geometry and vibrations (calculated, gas phase, Å, at the energy minimum)

### CO[C@]1(Cl)CCCC[C@H]1C(=O)OC/C(F)=N/O, C10H15ClFNO4

32
C10H15ClFNO4
C 1.386 -2.046 -1.847
O 0.640 -1.146 -1.041
C 1.356 -0.341 -0.175
Cl 2.358 0.847 -1.147
C 2.312 -1.100 0.738
C 2.943 -0.209 1.802
C 1.884 0.534 2.606
C 0.960 1.332 1.695
C 0.315 0.420 0.656
C -0.648 1.190 -0.220
O -0.475 2.304 -0.636
O -1.771 0.482 -0.456
C -2.700 1.151 -1.314
C -3.826 0.215 -1.547
F -3.520 -0.901 -2.197
N -5.003 0.492 -1.168
O -5.909 -0.500 -1.527
H 2.178 -1.522 -2.382
H 1.812 -2.854 -1.251
H 0.678 -2.461 -2.557
H 3.084 -1.576 0.136
H 1.720 -1.889 1.212
H 3.557 -0.824 2.460
H 3.608 0.509 1.319
H 1.293 -0.185 3.180
H 2.359 1.200 3.327
H 1.508 2.121 1.180
H 0.173 1.814 2.276
H -0.258 -0.364 1.155
H -3.073 2.059 -0.849
H -2.210 1.403 -2.253
H -6.733 -0.156 -1.175

Vibrational wavenumbers, cm⁻¹: 12, 38, 43, 59, 99, 104, 125, 154, 187, 195, 205, 217, 248, 276, 284, 296, 328, 355, 371, 392, 405, 431, 444, 494, 511, 564, 581, 628, 690, 745, 785, 810, 864, 878, 903, 918, 944, 970, 981, 1005, 1032, 1056, 1076, 1082, 1101, 1127, 1162, 1170, 1176, 1184, 1203, 1237, 1257, 1270, 1281, 1305, 1313, 1345, 1363, 1380, 1381, 1393, 1398, 1413, 1460, 1475, 1483, 1493, 1494, 1496, 1507, 1511, 1517, 1759, 1801, 3021, 3026, 3037, 3050, 3057, 3060, 3078, 3085, 3097, 3105, 3110, 3114, 3148, 3158, 3842
Zero-point energy: 160.4 kcal/mol
Entropy at 298.15 K (vibrations below 60 cm^-1 counted as 60): 561.4 J/(mol K)
Rotational constants (GHz): 0.790, 0.211, 0.197

### CO[C@]1(Cl)CCCC[C@H]1C(=O)OC/C(F)=N\O, C10H15ClFNO4

32
C10H15ClFNO4
C -1.527 3.260 1.838
O -0.462 2.399 1.463
C -0.727 1.487 0.453
Cl -0.945 2.393 -1.130
C -1.969 0.644 0.686
C -1.793 -0.203 1.946
C -0.554 -1.087 1.839
C 0.694 -0.247 1.587
C 0.555 0.660 0.349
C 0.617 -0.182 -0.900
O -0.232 -0.927 -1.315
O 1.825 -0.055 -1.494
C 1.996 -0.879 -2.637
C 2.117 -2.330 -2.272
F 2.284 -2.596 -0.983
N 2.113 -3.319 -3.057
O 1.956 -2.857 -4.376
H -2.309 2.721 2.373
H -1.088 4.002 2.497
H -1.951 3.753 0.963
H -2.841 1.292 0.751
H -2.101 0.000 -0.181
H -1.700 0.449 2.819
H -2.684 -0.813 2.093
H -0.421 -1.659 2.757
H -0.689 -1.802 1.027
H 0.879 0.403 2.443
H 1.572 -0.883 1.462
H 1.384 1.364 0.316
H 1.169 -0.766 -3.334
H 2.915 -0.544 -3.112
H 1.919 -3.678 -4.871

Vibrational wavenumbers, cm⁻¹: 17, 21, 38, 80, 92, 137, 141, 161, 189, 193, 215, 242, 279, 292, 308, 317, 332, 344, 366, 382, 390, 413, 458, 476, 507, 569, 592, 637, 724, 744, 765, 812, 837, 843, 867, 892, 931, 953, 987, 1015, 1022, 1046, 1054, 1079, 1101, 1121, 1148, 1155, 1182, 1191, 1217, 1222, 1273, 1297, 1299, 1310, 1320, 1328, 1369, 1379, 1389, 1397, 1399, 1415, 1431, 1475, 1478, 1487, 1490, 1496, 1505, 1511, 1520, 1755, 1800, 3034, 3036, 3048, 3052, 3077, 3089, 3094, 3094, 3105, 3109, 3110, 3134, 3149, 3156, 3855
Zero-point energy: 160.6 kcal/mol
Entropy at 298.15 K (vibrations below 60 cm^-1 counted as 60): 552.5 J/(mol K)
Rotational constants (GHz): 0.860, 0.239, 0.212